**Binding of pairs of molecules, computed (gas phase, best geometry found, against the relaxed molecules far apart, machine-learned potential, ±0.004 eV)**

| pair | interaction energy (eV) | closest contact |
| --- | --- | --- |
| N[C@@H](Cl)CO with C=C | -0.135 | H···C 2.47 Å |
| CSC with S | -0.156 | H···H 2.56 Å |
| CP(C)CC=S with COC=O | -0.180 | H···O 2.55 Å |
| FC1CCC1 with O=c1cccc[nH]1 | -0.223 | F···H 1.93 Å |
| C/N=N/CF with Cl | -0.261 | N···H 1.89 Å |
| O=CCN=C=S with CN | -0.299 | H···H 2.49 Å |
| c1cscn1 with Cl | -0.341 | N···H 1.81 Å |
| CC(=O)CCO with O=c1cc[nH]c(=O)[nH]1 | -0.598 | H···O 1.84 Å |